# Conformers, computed (gas phase, atoms numbered as in the SMILES, hydrogens last, machine-learned potential, ±0.1 kcal/mol)

## C[S@@](=O)c1ccc(C(F)F)o1

conformer  shape                                relative energy (kcal/mol)
1          C1-S2-C4-C5 -116°; C6-C7-C8-F9 -8°   0.00
2          C1-S2-C4-C5 136°; C6-C7-C8-F9 -110°  0.28
3          C1-S2-C4-C5 -119°; C6-C7-C8-F9 6°    0.29

## COc1ccc(CC(=O)O/N=C\CF)cc1

conformer  shape                                                                                          relative energy (kcal/mol)
1          C1-O2-C3-C4 0°; C5-C6-C7-C8 -62°; C6-C7-C8-O9 100°; C7-C8-O10-N11 -6°; C8-O10-N11-C12 173°     0.00
2          C1-O2-C3-C4 0°; C5-C6-C7-C8 105°; C6-C7-C8-O9 131°; C7-C8-O10-N11 -178°; C8-O10-N11-C12 -164°  0.31
3          C1-O2-C3-C4 180°; C5-C6-C7-C8 69°; C6-C7-C8-O9 -137°; C7-C8-O10-N11 178°; C8-O10-N11-C12 165°  0.35

## CC(=O)c1scc2c1N(/C=N/O)CC2

conformer  shape                                                        relative energy (kcal/mol)
1          C1-C2-C4-S5 2°; C8-N9-C10-N11 168°; C10-N11-O12-H20 -180°    0.00
2          C1-C2-C4-S5 163°; C8-N9-C10-N11 -177°; C10-N11-O12-H20 177°  4.30

## CC(=O)c1scc2c1N(/C=N\O)CC2

conformer  shape                                                         relative energy (kcal/mol)
1          C1-C2-C4-S5 -1°; C8-N9-C10-N11 170°; C10-N11-O12-H20 -176°    0.00
2          C1-C2-C4-S5 -164°; C8-N9-C10-N11 -171°; C10-N11-O12-H20 178°  1.12
3          C1-C2-C4-S5 161°; C8-N9-C10-N11 -14°; C10-N11-O12-H20 -177°   3.59

## O=Cc1ccccc1NC(=O)N[C@@H]1CCO1

conformer  shape                                                                                                                                                           relative energy (kcal/mol)
1          O1-C2-C3-C4 180°; C7-C8-N9-C10 -1°; C8-N9-C10-O11 0°; N9-C10-N12-C13 -168°; C10-N12-C13-C14 -155°; hydrogen bond N9-H···O1 1.83 Å                               0.00
2          O1-C2-C3-C4 179°; C7-C8-N9-C10 3°; C8-N9-C10-O11 2°; N9-C10-N12-C13 168°; C10-N12-C13-C14 50°; hydrogen bond N9-H···O1 1.83 Å                                   0.65
3          O1-C2-C3-C4 -180°; C7-C8-N9-C10 1°; C8-N9-C10-O11 -1°; N9-C10-N12-C13 17°; C10-N12-C13-C14 -178°; hydrogen bond N9-H···O1 1.83 Å                                0.96
4          O1-C2-C3-C4 177°; C7-C8-N9-C10 11°; C8-N9-C10-O11 7°; N9-C10-N12-C13 17°; C10-N12-C13-C14 46°; hydrogen bond N9-H···O1 1.93 Å; hydrogen bond N9-H···O16 2.20 Å  1.37
5          O1-C2-C3-C4 180°; C7-C8-N9-C10 6°; C8-N9-C10-O11 1°; N9-C10-N12-C13 -4°; C10-N12-C13-C14 -84°; hydrogen bond N9-H···O1 1.83 Å                                   2.69

## Cc1ccccc1Cc1cc(C=O)cc2c(C)cncc12

conformer  shape                                                       relative energy (kcal/mol)
1          C6-C7-C8-C9 -97°; C7-C8-C9-C10 6°; C10-C11-C12-O13 0°       0.00
2          C6-C7-C8-C9 -98°; C7-C8-C9-C10 6°; C10-C11-C12-O13 180°     0.29
3          C6-C7-C8-C9 -20°; C7-C8-C9-C10 108°; C10-C11-C12-O13 -180°  0.88
4          C6-C7-C8-C9 125°; C7-C8-C9-C10 121°; C10-C11-C12-O13 0°     1.05